Bond strengths, computed (gas phase, 298.15 K, from a machine-learned potential, ±1.9 kJ/mol):

CC(=N)OCCCl:

| bond | radicals formed | bond dissociation enthalpy (kJ/mol) |
| --- | --- | --- |
| N-H | CC(=[N])OCCCl + [H] | 413 |
| C-O | C[C]=N + [O]CCCl | 410 |
| C-H | CC(=N)OC[CH]Cl + [H] | 408 |
| C-H | [CH2]C(=N)OCCCl + [H] | 403 |
| C-H | CC(=N)O[CH]CCl + [H] | 401 |
| C-C | [CH3] + N=[C]OCCCl | 401 |
| C-C | [CH2]OC(C)=N + [CH2]Cl | 367 |
| C-Cl | [CH2]COC(C)=N + [Cl] | 354 |
| C-O | CC(=N)[O] + [CH2]CCl | 331 |

NC(=O)C1CC(N)C1:

| bond | radicals formed | bond dissociation enthalpy (kJ/mol) |
| --- | --- | --- |
| N-H | [NH]C(=O)C1CC(N)C1 + [H] | 469 |
| C-H | NC(=O)C1[CH]C(N)C1 + [H] | 421 |
| N-H | [NH]C1CC(C(N)=O)C1 + [H] | 420 |
| C-N | [NH2] + NC1CC([C]=O)C1 | 414 |
| C-H | NC(=O)[C]1CC(N)C1 + [H] | 396 |
| C-H | N[C]1CC(C(N)=O)C1 + [H] | 393 |
| C-N | NC(=O)C1C[CH]C1 + [NH2] | 375 |
| C-C | N[C]=O + NC1C[CH]C1 | 373 |

C=C(C)CC(=NC)OC:

| bond | radicals formed | bond dissociation enthalpy (kJ/mol) |
| --- | --- | --- |
| C-H | [CH]=C(C)CC(=NC)OC + [H] | 470 |
| C-C | C=[C]CC(=NC)OC + [CH3] | 417 |
| C-H | [CH2]OC(CC(=C)C)=NC + [H] | 413 |
| C-O | C=C(C)C[C]=NC + C[O] | 400 |
| C-C | C=[C]C + [CH2]C(=NC)OC | 384 |
| C-H | [CH2]N=C(CC(=C)C)OC + [H] | 374 |
| C-H | [CH2]C(=C)CC(=NC)OC + [H] | 373 |
| C-H | C=C(C)[CH]C(=NC)OC + [H] | 357 |
| C-C | [CH2]C(=C)C + CN=[C]OC | 336 |
| C-N | C=C(C)CC(=[N])OC + [CH3] | 331 |
| C-O | C=C(C)CC([O])=NC + [CH3] | 301 |